Enthalpies of isomers of C14H24N2O2SSi, calculated (gas phase, 298.15 K, machine-learned potential, ±1.3 kJ/mol)

| isomer | relative enthalpy (kJ/mol) |
| --- | --- |
| C#C[C@@H]1C[C@@]2(NO)CCCS[C@@]2([Si](C)(C)C)[C@H]1/C=N/O | 0.0 |
| C#C[C@@H]1C[C@@]2(NO)CCCS[C@@]2([Si](C)(C)C)[C@H]1/C=N\O | 6.4 |
| C#C[C@@H]1C[C@@]2(NO)CCCS[C@]2([Si](C)(C)C)[C@@H]1/C=N/O | 23.3 |
| C#C[C@@H]1C[C@@]2(NO)CCCS[C@]2([Si](C)(C)C)[C@@H]1/C=N\O | 26.0 |